Reaction enthalpies from bond strengths (computed, gas phase, 298.15 K, bond dissociation enthalpies in kJ/mol, from a machine-learned potential, ±2 kJ/mol)

CS(=O)(=O)OCCN + OO (hydrogen peroxide) -> NCO + CS(=O)(=O)OCO; broken C-C in CS(=O)(=O)OCCN 353.8, O-O in OO (hydrogen peroxide) 209.5; formed C-O in NCO 386.6, C-O in CS(=O)(=O)OCO 424.2; ΔH 563.3 - 810.8 = -247.5 kJ/mol